## Electron affinities of radicals, calculated (isolated molecules, 298.15 K, ±0.5 kcal/mol)

{"radical": "[CH2]C(=O)SCc1ccncc1", "anion": "[CH2-]C(=O)SCc1ccncc1", "electron_affinity_kcal_per_mol": 57.5}